Conformers, calculated (isolated molecules, atoms numbered as in the SMILES, hydrogens last, machine-learned potential, ±0.1 kcal/mol):

c1ncc2c(n1)CNCCC[C@H]2CO[C@@]12CCCCC[C@@H]1CCC2:

| conformer | shape | ΔE (kcal/mol) |
| --- | --- | --- |
| 1 | C11-C12-C13-O14 -177°; C12-C13-O14-C15 168°; C13-O14-C15-C16 53° | 0.00 |
| 2 | C11-C12-C13-O14 55°; C12-C13-O14-C15 -170°; C13-O14-C15-C16 71° | 0.45 |
| 3 | C11-C12-C13-O14 54°; C12-C13-O14-C15 -170°; C13-O14-C15-C16 -178° | 3.35 |
| 4 | C11-C12-C13-O14 -165°; C12-C13-O14-C15 -175°; C13-O14-C15-C16 66° | 3.65 |
| 5 | C11-C12-C13-O14 -169°; C12-C13-O14-C15 -152°; C13-O14-C15-C16 171° | 4.14 |

CC(C)(C)[C@H]1CNC[C@H](C(F)F)C1:

| conformer | shape | ΔE (kcal/mol) |
| --- | --- | --- |
| 1 | C1-C2-C5-C6 178°; C8-C9-C10-F11 179°; C2 on C5 equatorial; C10 on C9 axial | 0.00 |
| 2 | C1-C2-C5-C6 75°; C8-C9-C10-F11 -65°; C2 on C5 axial; C10 on C9 equatorial | 2.50 |
| 3 | C1-C2-C5-C6 166°; C8-C9-C10-F11 56° | 3.04 |
| 4 | C1-C2-C5-C6 -73°; C8-C9-C10-F11 -63° | 3.67 |
| 5 | C1-C2-C5-C6 -174°; C8-C9-C10-F11 180° | 3.86 |